Computed enthalpies of isomers (gas phase, 298.15 K)

C12H14O3 (±0.011 eV)

isomer,enthalpy above the lowest of these (eV)
C=C[C@H](O/C=C/O)c1ccc(OC)cc1,0.192
C=C[C@H](O/C=C\O)c1ccc(OC)cc1,0.000

C7H14O3 (±0.02 eV)

isomer,enthalpy above the lowest of these (eV)
COCC[C@H](CO)[C@H]1CO1,1.923
COC[C@H](O)/C=C/CCO,1.347
CCC[C@H](O)[C@H](O)[C@H]1CO1,1.244
C=CC[C@H](O)[C@@H](O)CCO,0.755
COC(C)(CC(C)=O)OC,0.642
CO[C@H]1CCC[C@H](CO)O1,0.462
CC(=O)CC[C@H](O)CCO,0.088
CC(=O)C[C@H](O)CCCO,0.000

C3H5N3O (±0.007 eV)

isomer,enthalpy above the lowest of these (eV)
[N-]=[N+]=N/C=C\CO,0.008
[N-]=[N+]=N/C=C/CO,0.000

C12H24N2 (±0.01 eV)

isomer,enthalpy above the lowest of these (eV)
CN(C)[C@H]1C[C@@H](CN)CC[C@H]1C1CC1,0.276
CN(C)[C@H]1C[C@H](CN)CC[C@H]1C1CC1,0.170
CN(C)[C@H]1C[C@H](CN)CC[C@@H]1C1CC1,0.061
CN(C)[C@H]1C[C@@H](CN)CC[C@@H]1C1CC1,0.000

C12H22O (±0.01 eV)

isomer,enthalpy above the lowest of these (eV)
CC(C)(C)[C@H]1OCC[C@@H]2CCC[C@H]21,0.349
CC(C)(C)[C@H]1OCC[C@@H]2CCC[C@@H]21,0.074
CC(C)(C)[C@H]1OCC[C@H]2CCC[C@@H]21,0.011
CC(C)(C)[C@H]1OCC[C@H]2CCC[C@H]21,0.000

C7H14O3S (±0.009 eV)

isomer,enthalpy above the lowest of these (eV)
CS(=O)(=O)[C@@H]1CC[C@@H](O)CC1,0.001
CS(=O)(=O)[C@@H]1CC[C@H](O)CC1,0.000

C5H10BNO4S (±0.02 eV)

isomer,enthalpy above the lowest of these (eV)
CC(=O)NCC(=S)OCB(O)O,0.701
CC(=O)NCSC(=O)CB(O)O,0.000

C14H21F3O3 (±0.013 eV)

isomer,enthalpy above the lowest of these (eV)
CC(C)[C@H]1C[C@]2(C(=O)OCOC(F)(F)F)CCCC[C@@H]12,0.519
CC(C)[C@H]1C[C@@]2(C(=O)OCOC(F)(F)F)CCCC[C@H]12,0.361
CC(C)[C@H]1C[C@@]2(C(=O)OCOC(F)(F)F)CCCC[C@@H]12,0.106
CC(C)[C@H]1C[C@]2(C(=O)OCOC(F)(F)F)CCCC[C@H]12,0.000